Computed proton affinities (gas phase, 298.15 K, ±0.5 kcal/mol):

CP(CCO)CC(C)(CO)c1cnnnc1F:

ion formed: atom, proton affinity (kcal/mol)
C[PH+](CCO)CC(C)(CO)c1cnnnc1F: P, 225.8
CP(CCO)CC(C)(CO)c1cn[nH+]nc1F: N, 221.4
CP(CCO)CC(C)(CO)c1c[nH+]nnc1F: N, 217.4
CP(CCO)CC(C)(CO)c1cnn[nH+]c1F: N, 214.7
CP(CC[OH2+])CC(C)(CO)c1cnnnc1F: O, 203.0

COC(=O)C=Cc1ccc(OC)cc1:

COC(=[OH+])C=Cc1ccc(OC)cc1: O, 213.1
COC(=O)C=Cc1ccc([OH+]C)cc1: O, 185.3

CC(=O)NCCc1cccc(C(C)C)c1:

CC(=[OH+])NCCc1cccc(C(C)C)c1: O, 219.1

CSc1cncc(C#N)c1:

CSc1c[nH+]cc(C#N)c1: N, 212.9
CSc1cncc(C#[NH+])c1: N, 190.7
C[SH+]c1cncc(C#N)c1: S, 185.5

Nc1c[nH]c(CO)n1:

Nc1c[nH]c(CO)[nH+]1: N, 231.5
[NH3+]c1c[nH]c(CO)n1: N, 217.0

CON1CCC(C(N)=O)CC1:

CON1CCC(C(N)=[OH+])CC1: O, 212.6

C=Cc1csc(C(=O)O)n1:

C=Cc1csc(C(=O)O)[nH+]1: N, 214.3
C=Cc1csc(C(O)=[OH+])n1: O, 198.6
C=Cc1csc(C(=O)[OH2+])n1: O, 178.4

CS(=O)(=O)C(=O)CCC(=O)C(=O)O:

CS(=O)(=[OH+])C(=O)CCC(=O)C(=O)O: O, 196.8
CS(=O)(=O)C(=O)CCC(=O)C(O)=[OH+]: O, 194.2
CS(=O)(=O)C(=O)CCC(=[OH+])C(=O)O: O, 191.7
CS(=O)(=O)C(=[OH+])CCC(=O)C(=O)O: O, 187.8
CS(=O)(=O)C(=O)CCC(=O)C(=O)[OH2+]: O, 175.2